Electron affinities of radicals, computed (isolated molecules, 298.15 K, machine-learned potential, ±2 kJ/mol)

| radical | anion | electron affinity (kJ/mol) |
| --- | --- | --- |
| CSC=CC=CC([O])=O | CSC=CC=CC(=O)[O-] | 341 |